Cube of single atoms of C, H, N and O, CH15NO, calculated

Start (Å):
H (1.23, -0.06, -0.00); H (2.42, -0.07, 0.01); H (2.56, 1.03, 0.02); H (2.52, 2.23, 0.06); H (1.55, 2.57, 0.09); H (0.34, 2.40, 0.08); H (0.01, 1.76, 0.02); H (-0.00, -0.01, 1.96); H (1.79, -0.02, 2.63); H (2.54, 0.43, 2.59); H (2.54, 1.58, 2.50); H (2.33, 2.60, 2.59); H (1.01, 2.58, 2.54); H (-0.03, 2.40, 2.56); H (-0.04, 1.17, 2.51); C (2.52, -0.03, 1.13); N (2.59, 2.35, 1.20); O (0.00, 2.62, 1.19)

Relaxed: CH5N, H2O (water) and 4 H2 (hydrogen)
Energy released: 30.7 eV, ±2%

Relaxed positions (Å):
H (1.91, -0.47, 0.51); H (3.15, 0.14, -0.60); H (3.50, -0.05, 1.13); H (3.00, 2.25, 0.63); H (1.53, 1.86, 0.07); H (-0.70, 3.81, -0.49); H (-0.37, 2.99, 0.75); H (-0.94, 0.37, 0.58); H (1.21, -0.36, 3.51); H (1.40, 0.19, 3.04); H (3.92, 1.97, 3.69); H (3.39, 1.91, 3.17); H (0.28, 3.33, 2.95); H (0.76, 2.87, 2.62); H (-0.74, 0.01, 1.20); C (2.73, 0.24, 0.41); N (2.25, 1.58, 0.73); O (-0.44, 2.93, -0.21)